Dissociation curves (computed, gas phase, molecules kept rigid in the shapes that they have in contact, zero with the same shapes far apart, from a machine-learned potential, ±0.4 kJ/mol)

methylammonium (C[NH3+]) and c1cnc[nH]1, H···N

| distance (Å) | energy (kJ/mol) |
| --- | --- |
| 1.17 | -81.5 |
| 1.37 | -137.3 |
| 1.57 | -149.1 |
| 1.77 | -142.6 |
| 1.97 | -129.2 |
| 2.27 | -106.6 |
| 2.57 | -86.8 |
| 3.07 | -62.7 |
| 3.57 | -47.1 |
| 4.57 | -29.4 |
| 5.57 | -20.2 |
| 7.57 | -11.6 |

N#CCCO[SiH3] and methanethiol (CS), C···S

| distance (Å) | energy (kJ/mol) |
| --- | --- |
| 3.05 | -11.0 |
| 3.25 | -17.4 |
| 3.45 | -18.9 |
| 3.65 | -18.0 |
| 3.85 | -16.1 |
| 4.15 | -12.8 |
| 4.45 | -10.0 |
| 4.95 | -6.5 |
| 5.45 | -4.3 |
| 6.45 | -2.1 |
| 7.45 | -1.2 |
| 9.45 | -0.5 |

N#C[C@@H](O)Cl and furan (c1ccoc1), Cl···C

| distance (Å) | energy (kJ/mol) |
| --- | --- |
| 3.37 | -15.2 |
| 3.57 | -25.8 |
| 3.77 | -28.3 |
| 3.97 | -26.9 |
| 4.17 | -23.9 |
| 4.47 | -19.0 |
| 4.77 | -14.5 |
| 5.27 | -9.2 |
| 5.77 | -5.9 |
| 6.77 | -2.7 |
| 7.77 | -1.4 |
| 9.77 | -0.4 |

N#C/C=C/P and acetic acid (CC(=O)O), P···H

| distance (Å) | energy (kJ/mol) |
| --- | --- |
| 2.10 | -11.2 |
| 2.30 | -25.4 |
| 2.50 | -28.5 |
| 2.70 | -26.8 |
| 2.90 | -23.2 |
| 3.20 | -17.5 |
| 3.50 | -12.7 |
| 4.00 | -7.3 |
| 4.50 | -4.3 |
| 5.50 | -1.6 |
| 6.50 | -0.5 |
| 8.50 | -0.1 |

dimethylamine (CNC) and fluoroform (FC(F)F), N···C

| distance (Å) | energy (kJ/mol) |
| --- | --- |
| 2.84 | -9.4 |
| 3.04 | -19.6 |
| 3.24 | -21.9 |
| 3.44 | -20.6 |
| 3.64 | -18.1 |
| 3.94 | -14.0 |
| 4.24 | -10.6 |
| 4.74 | -6.6 |
| 5.24 | -4.2 |
| 6.24 | -2.0 |
| 7.24 | -1.1 |
| 9.24 | -0.4 |

2-hydroxypyridine (Oc1ccccn1) and butane (CCCC), C···C

| distance (Å) | energy (kJ/mol) |
| --- | --- |
| 3.27 | -5.5 |
| 3.47 | -13.2 |
| 3.67 | -14.9 |
| 3.87 | -14.0 |
| 4.07 | -12.1 |
| 4.37 | -9.1 |
| 4.67 | -6.6 |
| 5.17 | -3.8 |
| 5.67 | -2.2 |
| 6.67 | -0.9 |
| 7.67 | -0.4 |
| 9.67 | -0.1 |